Calculated bonds broken and formed (isolated molecules, 298.15 K, bond dissociation enthalpies in kJ/mol, ±2 kJ/mol)

NC(=O)CC#CCCO + ClCl -> NC(=O)CC#CCCl + OCCl
Broken: C-C in NC(=O)CC#CCCO 322, Cl-Cl in ClCl 242
Formed: C-Cl in NC(=O)CC#CCCl 295, C-Cl in OCCl 348
ΔH = 564 - 643 = -79 kJ/mol

CC(=O)OCCCCC=O + Br -> CC(=O)OCC(Br)CCC=O + [H][H]
Broken: C-H in CC(=O)OCCCCC=O 417, Br-H in Br 365
Formed: C-Br in CC(=O)OCC(Br)CCC=O 295, H-H in [H][H] 435
ΔH = 782 - 730 = 52 kJ/mol

COC(=O)C1CC(C(C)C)CO1 + BrBr -> CC(C)Br + COC(=O)C1CC(Br)CO1
Broken: C-C in COC(=O)C1CC(C(C)C)CO1 362, Br-Br in BrBr 192
Formed: C-Br in CC(C)Br 298, C-Br in COC(=O)C1CC(Br)CO1 286
ΔH = 554 - 584 = -30 kJ/mol

CC(=O)C1COC1=O + Cl -> CC(=O)C1C(=O)OC1Cl + [H][H]
Broken: C-H in CC(=O)C1COC1=O 431, Cl-H in Cl 431
Formed: C-Cl in CC(=O)C1C(=O)OC1Cl 363, H-H in [H][H] 435
ΔH = 862 - 798 = 64 kJ/mol